A distorted molecule: computed positions (Å), relaxed positions (Å), forces (kJ/mol/Å, ±0.9) and work on the way back, half of force times distance (kJ/mol); atoms in the order of the SMILES, hydrogens last

CC[C@H](c1ccccc1)[C@H]1CO1

Positions:
C1 1.983 1.311 -1.388
C2 1.988 0.524 -0.087
C3 0.871 -0.521 -0.022
C4 -0.512 0.084 -0.083
C5 -0.921 1.039 0.853
C6 -2.200 1.579 0.805
C7 -3.094 1.176 -0.181
C8 -2.699 0.229 -1.118
C9 -1.418 -0.311 -1.065
C10 1.015 -1.356 1.225
C11 0.726 -2.786 1.227
O12 2.079 -2.309 1.215
H13 2.100 0.698 -2.174
H14 2.793 2.038 -1.409
H15 1.043 1.846 -1.520
H16 2.938 0.004 0.036
H17 1.892 1.207 0.762
H18 0.986 -1.197 -0.874
H19 -0.234 1.369 1.621
H20 -2.499 2.316 1.538
H21 -4.089 1.597 -0.218
H22 -3.385 -0.087 -1.891
H23 -1.115 -1.046 -1.799
H24 0.920 -0.819 2.165
H25 0.425 -3.276 2.143
H26 0.403 -3.255 0.306

Relaxed positions:
C1 1.983 1.311 -1.388
C2 1.988 0.524 -0.087
C3 0.871 -0.521 -0.022
C4 -0.512 0.084 -0.083
C5 -0.921 1.039 0.853
C6 -2.200 1.579 0.805
C7 -3.094 1.176 -0.181
C8 -2.699 0.229 -1.118
C9 -1.418 -0.311 -1.065
C10 1.015 -1.356 1.225
C11 0.726 -2.786 1.227
O12 2.079 -2.309 1.215
H13 2.110 0.645 -2.242
H14 2.793 2.038 -1.409
H15 1.043 1.846 -1.520
H16 2.938 0.004 0.036
H17 1.892 1.207 0.762
H18 0.986 -1.197 -0.874
H19 -0.234 1.369 1.621
H20 -2.499 2.316 1.538
H21 -4.089 1.597 -0.218
H22 -3.385 -0.087 -1.891
H23 -1.115 -1.046 -1.799
H24 0.920 -0.819 2.165
H25 0.425 -3.276 2.143
H26 0.403 -3.255 0.306

Forces:
C1 -40.9 208.3 259.1
C2 -1.4 7.2 9.3
C3 -0.6 1.5 1.2
C4 -0.8 1.4 2.4
C5 2.4 -0.5 -0.8
C6 0.3 -0.5 1.6
C7 -2.6 0.4 -1.6
C8 0.7 1.1 1.5
C9 -1.4 -0.6 -1.7
C10 1.5 -0.1 -3.1
C11 0.5 -1.7 0.0
O12 -1.0 0.0 0.9
H13 41.8 -219.6 -278.6
H14 -1.7 4.2 5.6
H15 0.9 4.4 5.9
H16 1.6 -0.6 0.1
H17 0.6 -3.5 -0.8
H18 -0.1 -1.2 -0.2
H19 -0.3 -0.4 0.1
H20 0.2 0.0 -0.2
H21 0.7 -0.3 -0.4
H22 -0.2 -0.7 -0.3
H23 0.6 -0.5 -0.1
H24 -0.5 1.0 0.9
H25 0.1 0.5 -0.6
H26 -0.3 0.2 0.0

Work:
C1 0.0
C2 0.0
C3 0.0
C4 0.0
C5 0.0
C6 0.0
C7 0.0
C8 0.0
C9 0.0
C10 0.0
C11 0.0
O12 0.0
H13 15.5
H14 0.0
H15 0.0
H16 0.0
H17 0.0
H18 0.0
H19 0.0
H20 0.0
H21 0.0
H22 0.0
H23 0.0
H24 0.0
H25 0.0
H26 0.0

Sum of the work: 15.5 kJ/mol. Energy above the relaxed shape: 14.4 kJ/mol